Reaction energies, computed (isolated molecules, 298.15 K, ±1.7 to 5 kJ/mol)

reaction	heat of reaction (kJ/mol)	Gibbs energy of reaction (kJ/mol)
NCn1nnc2c(C=NO)cc(CCC3(NO)CCC3)cc21 + chlorine, ClCl → NCn1nnc2c(C=NO)cc(CCC3(NO)CCC3Cl)cc21 + hydrogen chloride, Cl	-114	-116
NCn1nnc2c(C=NO)cc(CCC3(NO)CCC3)cc21 + chlorine, ClCl → NCn1nnc2c(C=NO)c(Cl)c(CCC3(NO)CCC3)cc21 + hydrogen chloride, Cl	-97	-97
NCn1nnc2c(C=NO)cc(CCC3(NO)CCC3)cc21 + hydrogen, [H][H] → CCC(C)(CCc1cc(C=NO)c2nnn(CN)c2c1)NO	-124	-97
NCn1nnc2c(C=NO)cc(CCC3(NO)CCC3)cc21 + chlorine, ClCl → NCn1nnc2c(C=NO)cc(CCC3(NO)CC(Cl)C3)cc21 + hydrogen chloride, Cl	-120	-120
FCC1C=C1 + hydrogen bromide, Br → FCC1CC1Br	-164	-118
FCC1C=C1 + hydrogen, [H][H] → fluoromethylcyclopropane, FCC1CC1	-228	-189
FCC1C=C1 + bromine, BrBr → FCC1C(Br)C1Br	-199	-151
FCC1C=C1 + chlorine, ClCl → FCC1(Cl)C=C1 + hydrogen chloride, Cl	-140	-138
CS(=O)(=O)Oc1ncccc1N + chlorine, ClCl → CS(=O)(=O)Oc1nccc(Cl)c1N + hydrogen chloride, Cl	-124	-121
CS(=O)(=O)Oc1ncccc1N + chlorine, ClCl → CS(=O)(=O)Oc1nc(Cl)ccc1N + hydrogen chloride, Cl	-124	-122
CS(=O)(=O)Oc1ncccc1N + nitric acid, O[N+](=O)[O-] → CS(=O)(=O)Oc1ncc([N+](=O)[O-])cc1N + water, O	-116	-110
CS(=O)(=O)Oc1ncccc1N + water, O → CS(=O)(=O)O + Nc1cccnc1O	-11	-18
COC(=O)c1cccc(S(=O)(=O)NCN)c1 + nitric acid, O[N+](=O)[O-] → COC(=O)c1cc(S(=O)(=O)NCN)ccc1[N+](=O)[O-] + water, O	-90	-84
COC(=O)c1cccc(S(=O)(=O)NCN)c1 + chlorine, ClCl → COC(=O)c1cccc(S(=O)(=O)NCN)c1Cl + hydrogen chloride, Cl	-89	-86
COC(=O)c1cccc(S(=O)(=O)NCN)c1 + methane, C → methyl formate, COC=O + Cc1cccc(S(=O)(=O)NCN)c1	32	21
COC(=O)c1cccc(S(=O)(=O)NCN)c1 + chlorine, ClCl → COC(=O)c1cccc(S(=O)(=O)NC(N)Cl)c1 + hydrogen chloride, Cl	-137	-131
CC(=O)Nc1cccnc1Br + chlorine, ClCl → CC(=O)Nc1ccc(Cl)nc1Br + hydrogen chloride, Cl	-123	-121
CC(=O)Nc1cccnc1Br + nitric acid, O[N+](=O)[O-] → CC(=O)Nc1ccc([N+](=O)[O-])nc1Br + water, O	-116	-110
CC(=O)Nc1cccnc1Br + nitric acid, O[N+](=O)[O-] → CC(=O)Nc1c([N+](=O)[O-])ccnc1Br + water, O	-90	-81
CC(=O)Nc1cccnc1Br + methane, C → ethane, CC + O=CNc1cccnc1Br	38	38
CC(=O)NCOCOCCCl + methane, C → chloroethane, CCCl + COCOCNC(C)=O	19	7
CC(=O)NCOCOCCCl + chlorine, ClCl → O=C(CCl)NCOCOCCCl + hydrogen chloride, Cl	-103	-101
CC(=O)NCOCOCCCl + water, O → CC(=O)NCOCOCCO + hydrogen chloride, Cl	29	35
CC(=O)NCOCOCCCl + water, O → acetic acid, CC(=O)O + NCOCOCCCl	15	6
CSBCCN + methane, C → CCBSC + methylamine, CN	19	10
CSBCCN + methane, C → CBSC + ethylamine, CCN	3	-7
CSBCCN + chlorine, ClCl → CSBCC(N)Cl + hydrogen chloride, Cl	-155	-153
CSBCCN + chlorine, ClCl → CSBC(Cl)CN + hydrogen chloride, Cl	-126	-123
C=CN1CCC(C(C)=O)C1 + hydrogen chloride, Cl → CC(=O)C1CCN(CCCl)C1	-37	6
C=CN1CCC(C(C)=O)C1 + chlorine, ClCl → C=CN1CC(C(C)=O)CC1Cl + hydrogen chloride, Cl	-152	-151
C=CN1CCC(C(C)=O)C1 + water, O → CC(=O)C1CCN(C(C)O)C1	-48	-1
C=CN1CCC(C(C)=O)C1 + hydrogen, [H][H] → C=CN1CCC(C(C)O)C1	-65	-24